Reaction enthalpies from bond strengths (calculated, gas phase, 298.15 K, bond dissociation enthalpies in kJ/mol, from a machine-learned potential, ±1.8 kJ/mol):

NCSCF + S -> FCSCS + N; broken C-N in NCSCF 342.5, S-H in S 380.5; formed C-S in FCSCS 287.4, N-H in N 448.6; ΔH 723.0 - 736.0 = -13.0 kJ/mol